**Computed enthalpies of homolysis (gas phase, 298.15 K, ±2 kJ/mol)**

CC(C)C1CCC(=O)C(C=O)C1

{"bond": "C-C", "radicals_formed": "methyl radical ([CH3]) + C[CH]C1CCC(=O)C(C=O)C1", "enthalpy_of_homolysis_kj_per_mol": 365}
{"bond": "C-C", "radicals_formed": "isopropyl radical (C[CH]C) + O=CC1C[CH]CCC1=O", "enthalpy_of_homolysis_kj_per_mol": 359}
{"bond": "C-C", "radicals_formed": "CC(C)C1C[CH]C(=O)CC1 + formyl radical ([CH]=O)", "enthalpy_of_homolysis_kj_per_mol": 307}
{"bond": "C-H", "radicals_formed": "[CH2]C(C)C1CCC(=O)C(C=O)C1 + hydrogen atom ([H])", "enthalpy_of_homolysis_kj_per_mol": 424}
{"bond": "C-H", "radicals_formed": "C[C](C)C1CCC(=O)C(C=O)C1 + hydrogen atom ([H])", "enthalpy_of_homolysis_kj_per_mol": 403}
{"bond": "C-H", "radicals_formed": "CC(C)[C]1CCC(=O)C(C=O)C1 + hydrogen atom ([H])", "enthalpy_of_homolysis_kj_per_mol": 406}
{"bond": "C-H", "radicals_formed": "CC(C)C1[CH]CC(=O)C(C=O)C1 + hydrogen atom ([H])", "enthalpy_of_homolysis_kj_per_mol": 411}
{"bond": "C-H", "radicals_formed": "CC(C)C1C[CH]C(=O)C(C=O)C1 + hydrogen atom ([H])", "enthalpy_of_homolysis_kj_per_mol": 375}
{"bond": "C-H", "radicals_formed": "CC(C)C1CCC(=O)[C](C=O)C1 + hydrogen atom ([H])", "enthalpy_of_homolysis_kj_per_mol": 354}
{"bond": "C-H", "radicals_formed": "CC(C)C1CCC(=O)C([C]=O)C1 + hydrogen atom ([H])", "enthalpy_of_homolysis_kj_per_mol": 373}
{"bond": "C-H", "radicals_formed": "CC(C)C1[CH]C(C=O)C(=O)CC1 + hydrogen atom ([H])", "enthalpy_of_homolysis_kj_per_mol": 411}

CC(C)C1CCC(=O)C(CN)C1

{"bond": "C-C", "radicals_formed": "methyl radical ([CH3]) + C[CH]C1CCC(=O)C(CN)C1", "enthalpy_of_homolysis_kj_per_mol": 365}
{"bond": "C-C", "radicals_formed": "isopropyl radical (C[CH]C) + NCC1C[CH]CCC1=O", "enthalpy_of_homolysis_kj_per_mol": 359}
{"bond": "C-C", "radicals_formed": "CC(C)C1C[CH]C(=O)CC1 + [CH2]N", "enthalpy_of_homolysis_kj_per_mol": 314}
{"bond": "C-N", "radicals_formed": "[CH2]C1CC(C(C)C)CCC1=O + amino radical ([NH2])", "enthalpy_of_homolysis_kj_per_mol": 365}
{"bond": "C-H", "radicals_formed": "[CH2]C(C)C1CCC(=O)C(CN)C1 + hydrogen atom ([H])", "enthalpy_of_homolysis_kj_per_mol": 423}
{"bond": "C-H", "radicals_formed": "C[C](C)C1CCC(=O)C(CN)C1 + hydrogen atom ([H])", "enthalpy_of_homolysis_kj_per_mol": 403}
{"bond": "C-H", "radicals_formed": "CC(C)[C]1CCC(=O)C(CN)C1 + hydrogen atom ([H])", "enthalpy_of_homolysis_kj_per_mol": 406}
{"bond": "C-H", "radicals_formed": "CC(C)C1[CH]CC(=O)C(CN)C1 + hydrogen atom ([H])", "enthalpy_of_homolysis_kj_per_mol": 410}
{"bond": "C-H", "radicals_formed": "CC(C)C1C[CH]C(=O)C(CN)C1 + hydrogen atom ([H])", "enthalpy_of_homolysis_kj_per_mol": 383}
{"bond": "C-H", "radicals_formed": "CC(C)C1CCC(=O)[C](CN)C1 + hydrogen atom ([H])", "enthalpy_of_homolysis_kj_per_mol": 375}
{"bond": "C-H", "radicals_formed": "CC(C)C1CCC(=O)C([CH]N)C1 + hydrogen atom ([H])", "enthalpy_of_homolysis_kj_per_mol": 386}
{"bond": "N-H", "radicals_formed": "CC(C)C1CCC(=O)C(C[NH])C1 + hydrogen atom ([H])", "enthalpy_of_homolysis_kj_per_mol": 419}
{"bond": "C-H", "radicals_formed": "CC(C)C1[CH]C(CN)C(=O)CC1 + hydrogen atom ([H])", "enthalpy_of_homolysis_kj_per_mol": 410}

CC(C)C1CCC(=O)C(Cc2ccccc2)C1

{"bond": "C-C", "radicals_formed": "methyl radical ([CH3]) + C[CH]C1CCC(=O)C(Cc2ccccc2)C1", "enthalpy_of_homolysis_kj_per_mol": 363}
{"bond": "C-C", "radicals_formed": "isopropyl radical (C[CH]C) + O=C1CC[CH]CC1Cc1ccccc1", "enthalpy_of_homolysis_kj_per_mol": 360}
{"bond": "C-C", "radicals_formed": "CC(C)C1C[CH]C(=O)CC1 + benzyl radical ([CH2]c1ccccc1)", "enthalpy_of_homolysis_kj_per_mol": 292}
{"bond": "C-C", "radicals_formed": "[CH2]C1CC(C(C)C)CCC1=O + phenyl radical ([c]1ccccc1)", "enthalpy_of_homolysis_kj_per_mol": 434}
{"bond": "C-H", "radicals_formed": "[CH2]C(C)C1CCC(=O)C(Cc2ccccc2)C1 + hydrogen atom ([H])", "enthalpy_of_homolysis_kj_per_mol": 424}
{"bond": "C-H", "radicals_formed": "C[C](C)C1CCC(=O)C(Cc2ccccc2)C1 + hydrogen atom ([H])", "enthalpy_of_homolysis_kj_per_mol": 404}
{"bond": "C-H", "radicals_formed": "CC(C)[C]1CCC(=O)C(Cc2ccccc2)C1 + hydrogen atom ([H])", "enthalpy_of_homolysis_kj_per_mol": 406}
{"bond": "C-H", "radicals_formed": "CC(C)C1[CH]CC(=O)C(Cc2ccccc2)C1 + hydrogen atom ([H])", "enthalpy_of_homolysis_kj_per_mol": 412}
{"bond": "C-H", "radicals_formed": "CC(C)C1C[CH]C(=O)C(Cc2ccccc2)C1 + hydrogen atom ([H])", "enthalpy_of_homolysis_kj_per_mol": 382}
{"bond": "C-H", "radicals_formed": "CC(C)C1CCC(=O)[C](Cc2ccccc2)C1 + hydrogen atom ([H])", "enthalpy_of_homolysis_kj_per_mol": 366}
{"bond": "C-H", "radicals_formed": "CC(C)C1CCC(=O)C([CH]c2ccccc2)C1 + hydrogen atom ([H])", "enthalpy_of_homolysis_kj_per_mol": 372}
{"bond": "C-H", "radicals_formed": "CC(C)C1CCC(=O)C(Cc2[c]cccc2)C1 + hydrogen atom ([H])", "enthalpy_of_homolysis_kj_per_mol": 471}
{"bond": "C-H", "radicals_formed": "CC(C)C1CCC(=O)C(Cc2c[c]ccc2)C1 + hydrogen atom ([H])", "enthalpy_of_homolysis_kj_per_mol": 470}
{"bond": "C-H", "radicals_formed": "CC(C)C1CCC(=O)C(Cc2cc[c]cc2)C1 + hydrogen atom ([H])", "enthalpy_of_homolysis_kj_per_mol": 472}
{"bond": "C-H", "radicals_formed": "CC(C)C1[CH]C(Cc2ccccc2)C(=O)CC1 + hydrogen atom ([H])", "enthalpy_of_homolysis_kj_per_mol": 413}

CC(C)C1CCC(=O)C(F)C1

{"bond": "C-C", "radicals_formed": "methyl radical ([CH3]) + C[CH]C1CCC(=O)C(F)C1", "enthalpy_of_homolysis_kj_per_mol": 364}
{"bond": "C-C", "radicals_formed": "isopropyl radical (C[CH]C) + O=C1CC[CH]CC1F", "enthalpy_of_homolysis_kj_per_mol": 360}
{"bond": "C-F", "radicals_formed": "CC(C)C1C[CH]C(=O)CC1 + fluorine atom ([F])", "enthalpy_of_homolysis_kj_per_mol": 431}
{"bond": "C-H", "radicals_formed": "[CH2]C(C)C1CCC(=O)C(F)C1 + hydrogen atom ([H])", "enthalpy_of_homolysis_kj_per_mol": 424}
{"bond": "C-H", "radicals_formed": "C[C](C)C1CCC(=O)C(F)C1 + hydrogen atom ([H])", "enthalpy_of_homolysis_kj_per_mol": 403}
{"bond": "C-H", "radicals_formed": "CC(C)[C]1CCC(=O)C(F)C1 + hydrogen atom ([H])", "enthalpy_of_homolysis_kj_per_mol": 407}
{"bond": "C-H", "radicals_formed": "CC(C)C1[CH]CC(=O)C(F)C1 + hydrogen atom ([H])", "enthalpy_of_homolysis_kj_per_mol": 411}
{"bond": "C-H", "radicals_formed": "CC(C)C1C[CH]C(=O)C(F)C1 + hydrogen atom ([H])", "enthalpy_of_homolysis_kj_per_mol": 386}
{"bond": "C-H", "radicals_formed": "CC(C)C1CCC(=O)[C](F)C1 + hydrogen atom ([H])", "enthalpy_of_homolysis_kj_per_mol": 368}
{"bond": "C-H", "radicals_formed": "CC(C)C1[CH]C(F)C(=O)CC1 + hydrogen atom ([H])", "enthalpy_of_homolysis_kj_per_mol": 415}

CC(C)C1CCC(=O)C(N(C)C)C1

{"bond": "C-C", "radicals_formed": "methyl radical ([CH3]) + C[CH]C1CCC(=O)C(N(C)C)C1", "enthalpy_of_homolysis_kj_per_mol": 364}
{"bond": "C-C", "radicals_formed": "isopropyl radical (C[CH]C) + CN(C)C1C[CH]CCC1=O", "enthalpy_of_homolysis_kj_per_mol": 361}
{"bond": "C-N", "radicals_formed": "CC(C)C1C[CH]C(=O)CC1 + C[N]C", "enthalpy_of_homolysis_kj_per_mol": 293}
{"bond": "C-N", "radicals_formed": "C[N]C1CC(C(C)C)CCC1=O + methyl radical ([CH3])", "enthalpy_of_homolysis_kj_per_mol": 324}
{"bond": "C-H", "radicals_formed": "[CH2]C(C)C1CCC(=O)C(N(C)C)C1 + hydrogen atom ([H])", "enthalpy_of_homolysis_kj_per_mol": 424}
{"bond": "C-H", "radicals_formed": "C[C](C)C1CCC(=O)C(N(C)C)C1 + hydrogen atom ([H])", "enthalpy_of_homolysis_kj_per_mol": 404}
{"bond": "C-H", "radicals_formed": "CC(C)[C]1CCC(=O)C(N(C)C)C1 + hydrogen atom ([H])", "enthalpy_of_homolysis_kj_per_mol": 412}
{"bond": "C-H", "radicals_formed": "CC(C)C1[CH]CC(=O)C(N(C)C)C1 + hydrogen atom ([H])", "enthalpy_of_homolysis_kj_per_mol": 411}
{"bond": "C-H", "radicals_formed": "CC(C)C1C[CH]C(=O)C(N(C)C)C1 + hydrogen atom ([H])", "enthalpy_of_homolysis_kj_per_mol": 386}
{"bond": "C-H", "radicals_formed": "CC(C)C1CCC(=O)[C](N(C)C)C1 + hydrogen atom ([H])", "enthalpy_of_homolysis_kj_per_mol": 332}
{"bond": "C-H", "radicals_formed": "[CH2]N(C)C1CC(C(C)C)CCC1=O + hydrogen atom ([H])", "enthalpy_of_homolysis_kj_per_mol": 392}
{"bond": "C-H", "radicals_formed": "CC(C)C1[CH]C(N(C)C)C(=O)CC1 + hydrogen atom ([H])", "enthalpy_of_homolysis_kj_per_mol": 406}

CC(C)C1CCC(=O)C([N+](=O)[O-])C1

{"bond": "C-C", "radicals_formed": "methyl radical ([CH3]) + C[CH]C1CCC(=O)C([N+](=O)[O-])C1", "enthalpy_of_homolysis_kj_per_mol": 365}
{"bond": "C-C", "radicals_formed": "isopropyl radical (C[CH]C) + O=C1CC[CH]CC1[N+](=O)[O-]", "enthalpy_of_homolysis_kj_per_mol": 361}
{"bond": "C-H", "radicals_formed": "[CH2]C(C)C1CCC(=O)C([N+](=O)[O-])C1 + hydrogen atom ([H])", "enthalpy_of_homolysis_kj_per_mol": 424}
{"bond": "C-H", "radicals_formed": "C[C](C)C1CCC(=O)C([N+](=O)[O-])C1 + hydrogen atom ([H])", "enthalpy_of_homolysis_kj_per_mol": 404}
{"bond": "C-H", "radicals_formed": "CC(C)[C]1CCC(=O)C([N+](=O)[O-])C1 + hydrogen atom ([H])", "enthalpy_of_homolysis_kj_per_mol": 407}
{"bond": "C-H", "radicals_formed": "CC(C)C1[CH]CC(=O)C([N+](=O)[O-])C1 + hydrogen atom ([H])", "enthalpy_of_homolysis_kj_per_mol": 413}
{"bond": "C-H", "radicals_formed": "CC(C)C1C[CH]C(=O)C([N+](=O)[O-])C1 + hydrogen atom ([H])", "enthalpy_of_homolysis_kj_per_mol": 383}
{"bond": "C-H", "radicals_formed": "CC(C)C1CCC(=O)[C]([N+](=O)[O-])C1 + hydrogen atom ([H])", "enthalpy_of_homolysis_kj_per_mol": 392}
{"bond": "C-H", "radicals_formed": "CC(C)C1[CH]C([N+](=O)[O-])C(=O)CC1 + hydrogen atom ([H])", "enthalpy_of_homolysis_kj_per_mol": 415}
{"bond": "C-N", "radicals_formed": "CC(C)C1C[CH]C(=O)CC1 + O=[N+][O-]", "enthalpy_of_homolysis_kj_per_mol": 211}

CC(C)C1CCC(=O)C(c2ccccc2)C1

{"bond": "C-C", "radicals_formed": "methyl radical ([CH3]) + C[CH]C1CCC(=O)C(c2ccccc2)C1", "enthalpy_of_homolysis_kj_per_mol": 364}
{"bond": "C-C", "radicals_formed": "isopropyl radical (C[CH]C) + O=C1CC[CH]CC1c1ccccc1", "enthalpy_of_homolysis_kj_per_mol": 359}
{"bond": "C-C", "radicals_formed": "CC(C)C1C[CH]C(=O)CC1 + phenyl radical ([c]1ccccc1)", "enthalpy_of_homolysis_kj_per_mol": 388}
{"bond": "C-H", "radicals_formed": "[CH2]C(C)C1CCC(=O)C(c2ccccc2)C1 + hydrogen atom ([H])", "enthalpy_of_homolysis_kj_per_mol": 424}
{"bond": "C-H", "radicals_formed": "C[C](C)C1CCC(=O)C(c2ccccc2)C1 + hydrogen atom ([H])", "enthalpy_of_homolysis_kj_per_mol": 403}
{"bond": "C-H", "radicals_formed": "CC(C)[C]1CCC(=O)C(c2ccccc2)C1 + hydrogen atom ([H])", "enthalpy_of_homolysis_kj_per_mol": 404}
{"bond": "C-H", "radicals_formed": "CC(C)C1[CH]CC(=O)C(c2ccccc2)C1 + hydrogen atom ([H])", "enthalpy_of_homolysis_kj_per_mol": 410}
{"bond": "C-H", "radicals_formed": "CC(C)C1C[CH]C(=O)C(c2ccccc2)C1 + hydrogen atom ([H])", "enthalpy_of_homolysis_kj_per_mol": 382}
{"bond": "C-H", "radicals_formed": "CC(C)C1CCC(=O)[C](c2ccccc2)C1 + hydrogen atom ([H])", "enthalpy_of_homolysis_kj_per_mol": 349}
{"bond": "C-H", "radicals_formed": "CC(C)C1CCC(=O)C(c2[c]cccc2)C1 + hydrogen atom ([H])", "enthalpy_of_homolysis_kj_per_mol": 468}
{"bond": "C-H", "radicals_formed": "CC(C)C1CCC(=O)C(c2c[c]ccc2)C1 + hydrogen atom ([H])", "enthalpy_of_homolysis_kj_per_mol": 471}
{"bond": "C-H", "radicals_formed": "CC(C)C1CCC(=O)C(c2cc[c]cc2)C1 + hydrogen atom ([H])", "enthalpy_of_homolysis_kj_per_mol": 472}
{"bond": "C-H", "radicals_formed": "CC(C)C1[CH]C(c2ccccc2)C(=O)CC1 + hydrogen atom ([H])", "enthalpy_of_homolysis_kj_per_mol": 410}

CC(C)C1CCC(=O)CC1

{"bond": "C-C", "radicals_formed": "methyl radical ([CH3]) + C[CH]C1CCC(=O)CC1", "enthalpy_of_homolysis_kj_per_mol": 364}
{"bond": "C-C", "radicals_formed": "isopropyl radical (C[CH]C) + O=C1CC[CH]CC1", "enthalpy_of_homolysis_kj_per_mol": 359}
{"bond": "C-H", "radicals_formed": "[CH2]C(C)C1CCC(=O)CC1 + hydrogen atom ([H])", "enthalpy_of_homolysis_kj_per_mol": 424}
{"bond": "C-H", "radicals_formed": "C[C](C)C1CCC(=O)CC1 + hydrogen atom ([H])", "enthalpy_of_homolysis_kj_per_mol": 403}
{"bond": "C-H", "radicals_formed": "CC(C)[C]1CCC(=O)CC1 + hydrogen atom ([H])", "enthalpy_of_homolysis_kj_per_mol": 407}
{"bond": "C-H", "radicals_formed": "CC(C)C1[CH]CC(=O)CC1 + hydrogen atom ([H])", "enthalpy_of_homolysis_kj_per_mol": 410}
{"bond": "C-H", "radicals_formed": "CC(C)C1C[CH]C(=O)CC1 + hydrogen atom ([H])", "enthalpy_of_homolysis_kj_per_mol": 382}